Electron affinities of radicals, computed (isolated molecules, 298.15 K, machine-learned potential, ±0.5 kcal/mol):

| radical | anion | electron affinity (kcal/mol) |
| --- | --- | --- |
| [CH2]S(=O)(=O)OCCF | [CH2-]S(=O)(=O)OCCF | 59.4 |